# Bond dissociation enthalpies of NCc1cc([N+](=O)[O-])ccn1, calculated (isolated molecules, 298.15 K, machine-learned potential, ±2 kJ/mol)

bond: radicals formed, bond dissociation enthalpy (kJ/mol)
C-N: NCc1c[c]ccn1 + O=[N+][O-], 295.7
C-N: [NH2] (amino radical) + [CH2]c1cc([N+](=O)[O-])ccn1, 314.2
C-H: N[CH]c1cc([N+](=O)[O-])ccn1 + [H] (hydrogen atom), 331.8
C-C: [CH2]N + O=[N+]([O-])c1c[c]ncc1, 392.5
N-H: [NH]Cc1cc([N+](=O)[O-])ccn1 + [H] (hydrogen atom), 417.5
C-H: NCc1cc([N+](=O)[O-])c[c]n1 + [H] (hydrogen atom), 452.4
C-H: NCc1[c]c([N+](=O)[O-])ccn1 + [H] (hydrogen atom), 485.6
C-H: NCc1cc([N+](=O)[O-])[c]cn1 + [H] (hydrogen atom), 487.5